Computed isomers of C7H10F2O3 (isolated molecules, 298.15 K, from a machine-learned potential, ±0.01 eV)

| isomer | relative enthalpy (eV) |
| --- | --- |
| O=C(/C=C(\O)CCO)CC(F)F | 0.000 |
| O=C(/C=C(/O)CCO)CC(F)F | 0.297 |